Heats of reaction, calculated (isolated molecules, 298.15 K, ±0.03 eV):

reaction                                                                     heat of reaction (eV)  ΔG (eV)
C=Cc1ccc(C(C)=O)nn1 + Cl ⇌ CC(=O)c1ccc(C(C)Cl)nn1                            -0.618                 -0.149
C=Cc1ccc(C(C)=O)nn1 + O[N+](=O)[O-] ⇌ C=Cc1cc([N+](=O)[O-])c(C(C)=O)nn1 + O  -0.846                 -0.783
C=Cc1ccc(C(C)=O)nn1 + O[N+](=O)[O-] ⇌ C=Cc1nnc(C(C)=O)cc1[N+](=O)[O-] + O    -0.953                 -0.893
C=Cc1ccc(C(C)=O)nn1 + CO ⇌ C=Cc1ccc(C(C)(O)OC)nn1                            -0.398                 0.193
OCCC=CCCc1ccccc1 + ClCl ⇌ OCCC=CCC(Cl)c1ccccc1 + Cl                          -1.283                 -1.278
OCCC=CCCc1ccccc1 + C=CC=C ⇌ OCCC1CC=CCC1CCc1ccccc1                           -1.557                 -0.902
OCCC=CCCc1ccccc1 + ClCl ⇌ OCCC=CCCc1cccc(Cl)c1 + Cl                          -1.269                 -1.267
OCCC=CCCc1ccccc1 ⇌ O=CCC=CCCc1ccccc1 + [H][H]                                0.764                  0.381
C1=C(c2ccco2)CC1c1ccncc1 + ClCl ⇌ Clc1ccc(C2=CC(c3ccncc3)C2)o1 + Cl          -1.151                 -1.120
C1=C(c2ccco2)CC1c1ccncc1 + [H][H] ⇌ c1coc(C2CC(c3ccncc3)C2)c1                -1.245                 -0.847
C1=C(c2ccco2)CC1c1ccncc1 + Br ⇌ BrC1(c2ccco2)CC(c2ccncc2)C1                  -0.692                 -0.201
C1=C(c2ccco2)CC1c1ccncc1 + O ⇌ OC1(c2ccco2)CC(c2ccncc2)C1                    -0.500                 0.005